**Computed conformers (gas phase, atoms numbered as in the SMILES, hydrogens last, from a machine-learned potential, ±0.4 kJ/mol)**

NC/C(CCc1ccccc1)=N/O

conformer	shape	ΔE (kJ/mol)
1	H14-N1-C2-C3 53°; N1-C2-C3-C4 175°; C2-C3-C4-C5 -103°; C3-C4-C5-C6 57°; C4-C5-C6-C7 -94°	0.0
2	H14-N1-C2-C3 169°; N1-C2-C3-C4 -63°; C2-C3-C4-C5 -103°; C3-C4-C5-C6 57°; C4-C5-C6-C7 -97°	0.7
3	H14-N1-C2-C3 175°; N1-C2-C3-C4 -47°; C2-C3-C4-C5 116°; C3-C4-C5-C6 -56°; C4-C5-C6-C7 89°	2.7
4	H14-N1-C2-C3 -56°; N1-C2-C3-C4 175°; C2-C3-C4-C5 -98°; C3-C4-C5-C6 179°; C4-C5-C6-C7 -93°	4.9
5	H14-N1-C2-C3 -72°; N1-C2-C3-C4 -64°; C2-C3-C4-C5 -97°; C3-C4-C5-C6 180°; C4-C5-C6-C7 -93°	5.4

CC(C)c1cccc(S(=O)(=O)NCC(C)(C)C)c1

conformer	shape	ΔE (kJ/mol)
1	C1-C2-C4-C5 -121°; C7-C8-S9-O10 -26°; C8-S9-N12-C13 60°; S9-N12-C13-C14 159°; N12-C13-C14-C15 -64°	0.0
2	C1-C2-C4-C5 -117°; C7-C8-S9-O10 151°; C8-S9-N12-C13 60°; S9-N12-C13-C14 155°; N12-C13-C14-C15 -64°	0.9
3	C1-C2-C4-C5 -63°; C7-C8-S9-O10 162°; C8-S9-N12-C13 -61°; S9-N12-C13-C14 -152°; N12-C13-C14-C15 64°	1.1
4	C1-C2-C4-C5 62°; C7-C8-S9-O10 18°; C8-S9-N12-C13 60°; S9-N12-C13-C14 154°; N12-C13-C14-C15 58°	1.3
5	C1-C2-C4-C5 -118°; C7-C8-S9-O10 144°; C8-S9-N12-C13 80°; S9-N12-C13-C14 -141°; N12-C13-C14-C15 61°	2.3

FC(F)(F)O[C@H](Cl)CCOc1ccccc1

conformer	shape	ΔE (kJ/mol)
1	F1-C2-O5-C6 -63°; C2-O5-C6-Cl7 -98°; O5-C6-C8-C9 -64°; C6-C8-C9-O10 -61°; C8-C9-O10-C11 176°	0.0
2	F1-C2-O5-C6 57°; C2-O5-C6-Cl7 -95°; O5-C6-C8-C9 -178°; C6-C8-C9-O10 58°; C8-C9-O10-C11 -179°	0.9
3	F1-C2-O5-C6 179°; C2-O5-C6-Cl7 -93°; O5-C6-C8-C9 -64°; C6-C8-C9-O10 -56°; C8-C9-O10-C11 -75°	5.8